## Calculated reaction enthalpies from bond strengths (isolated molecules, 298.15 K, bond dissociation enthalpies in kJ/mol, ±2 kJ/mol)

CC=C=CCC + Br → CCC=C=CBr + C: ΔH 17 kJ/mol
  broken: C-C in CC=C=CCC 333, Br-H in Br 365
  formed: C-Br in CCC=C=CBr 243, C-H in C 438

C#CCOC(=O)CC1CO1 + Br → O=C(Br)CC1CO1 + C#CCO: ΔH 49 kJ/mol
  broken: C-O in C#CCOC(=O)CC1CO1 419, Br-H in Br 365
  formed: C-Br in O=C(Br)CC1CO1 290, O-H in C#CCO 445